Enthalpies of isomers of C9H10N3P (calculated, gas phase, 298.15 K, machine-learned potential, ±2 kJ/mol):

isomer	relative enthalpy (kJ/mol)
CP(C)c1cncc2ccnnc12	0.0
CP(C)c1cnnc2cnccc12	3.7
CP(C)c1cccc2nnncc12	53.2